## Computed enthalpies of homolysis (isolated molecules, 298.15 K, some bonds left out, machine-learned potential, ±0.6 kcal/mol)

### CC(C)(C)c1ccc2ccc(F)nc2c1

bond,radicals formed,enthalpy of homolysis (kcal/mol)
C-C,[CH3] + C[C](C)c1ccc2ccc(F)nc2c1,75.4
C-C,C[C](C)C + Fc1ccc2cc[c]cc2n1,99.3
C-H,[CH2]C(C)(C)c1ccc2ccc(F)nc2c1 + [H],102.6
C-H,CC(C)(C)c1[c]cc2ccc(F)nc2c1 + [H],111.8
C-H,CC(C)(C)c1c[c]c2ccc(F)nc2c1 + [H],112.7
C-H,CC(C)(C)c1ccc2[c]cc(F)nc2c1 + [H],113.2
C-H,CC(C)(C)c1[c]c2nc(F)ccc2cc1 + [H],113.9
C-H,CC(C)(C)c1ccc2c[c]c(F)nc2c1 + [H],115.0
C-F,CC(C)(C)c1ccc2cc[c]nc2c1 + [F],126.0

### NCC=CC1CC1c1ccc([N+](=O)[O-])cc1

bond,radicals formed,enthalpy of homolysis (kcal/mol)
C-N,[NH2] + [CH2]C=CC1CC1c1ccc([N+](=O)[O-])cc1,70.4
C-H,N[CH]C=CC1CC1c1ccc([N+](=O)[O-])cc1 + [H],77.0
C-C,[CH2]N + [CH]=CC1CC1c1ccc([N+](=O)[O-])cc1,94.6
C-H,NCC=C[C]1CC1c1ccc([N+](=O)[O-])cc1 + [H],94.7
C-H,NCC=CC1C[C]1c1ccc([N+](=O)[O-])cc1 + [H],96.1
N-H,[NH]CC=CC1CC1c1ccc([N+](=O)[O-])cc1 + [H],100.3
C-H,NCC=[C]C1CC1c1ccc([N+](=O)[O-])cc1 + [H],107.7
C-H,NCC=CC1[CH]C1c1ccc([N+](=O)[O-])cc1 + [H],108.6
C-H,NC[C]=CC1CC1c1ccc([N+](=O)[O-])cc1 + [H],109.3
C-C,[CH]=CCN + O=[N+]([O-])c1ccc(C2[CH]C2)cc1,110.4
C-H,NCC=CC1CC1c1[c]cc([N+](=O)[O-])cc1 + [H],113.1
C-C,NCC=CC1[CH]C1 + O=[N+]([O-])c1cc[c]cc1,114.0
C-H,NCC=CC1CC1c1c[c]c([N+](=O)[O-])cc1 + [H],115.4

### COC(=O)c1cc(C=O)nc(C=O)c1

bond,radicals formed,enthalpy of homolysis (kcal/mol)
C-O,[CH3] + [O]C(=O)c1cc(C=O)nc(C=O)c1,90.2
C-H,COC(=O)c1cc([C]=O)nc(C=O)c1 + [H],93.5
C-C,COC(=O)c1c[c]nc(C=O)c1 + [CH]=O,93.8
C-H,[CH2]OC(=O)c1cc(C=O)nc(C=O)c1 + [H],99.8
C-O,C[O] + O=[C]c1cc(C=O)nc(C=O)c1,102.6
C-C,CO[C]=O + O=Cc1c[c]cc(C=O)n1,105.3
C-H,COC(=O)c1[c]c(C=O)nc(C=O)c1 + [H],116.7

### N#CCC(N)CCO

bond,radicals formed,enthalpy of homolysis (kcal/mol)
C-C,[CH2]C#N + N[CH]CCO,78.8
C-C,N#CC[CH]N + [CH2]CO,85.7
C-N,N#CC[CH]CCO + [NH2],88.6
C-C,[CH2]C(N)CC#N + [CH2]O,89.4
C-H,N#CCC(N)C[CH]O + [H],93.4
C-H,N#C[CH]C(N)CCO + [H],93.9
C-H,N#CC[C](N)CCO + [H],94.6
C-O,[CH2]CC(N)CC#N + [OH],96.0
C-H,N#CCC(N)[CH]CO + [H],101.3
N-H,N#CCC([NH])CCO + [H],103.1
O-H,N#CCC(N)CC[O] + [H],107.7
C-C,[C]#N + [CH2]C(N)CCO,121.9